# Conformers, computed (isolated molecules, atoms numbered as in the SMILES, hydrogens last, machine-learned potential, ±0.1 kcal/mol)

## CC#CCC(=O)NCOC(C)=O

{"conformer": "1", "shape": "C3-C4-C5-O6 170°; C4-C5-N7-C8 176°; C5-N7-C8-O9 -94°; N7-C8-O9-C10 -68°; C8-O9-C10-C11 180°", "delta_e_kcal_per_mol": 0.00}
{"conformer": "2", "shape": "C3-C4-C5-O6 -170°; C4-C5-N7-C8 -175°; C5-N7-C8-O9 93°; N7-C8-O9-C10 68°; C8-O9-C10-C11 -178°", "delta_e_kcal_per_mol": 0.01}
{"conformer": "3", "shape": "C3-C4-C5-O6 175°; C4-C5-N7-C8 176°; C5-N7-C8-O9 -94°; N7-C8-O9-C10 -68°; C8-O9-C10-C11 -180°", "delta_e_kcal_per_mol": 0.05}
{"conformer": "4", "shape": "C3-C4-C5-O6 173°; C4-C5-N7-C8 176°; C5-N7-C8-O9 -93°; N7-C8-O9-C10 -68°; C8-O9-C10-C11 -178°", "delta_e_kcal_per_mol": 0.07}
{"conformer": "5", "shape": "C3-C4-C5-O6 177°; C4-C5-N7-C8 176°; C5-N7-C8-O9 -87°; N7-C8-O9-C10 179°; C8-O9-C10-C11 -176°", "delta_e_kcal_per_mol": 2.78}

## COC(=O)[C@H]1CC[C@H]([Si](C)(C)CN)[C@H](C#CC2CCCCC2)O1

{"conformer": "1", "shape": "C1-O2-C3-O4 -1°; O2-C3-C5-C6 -156°; C7-C8-Si9-C10 -37°; C8-Si9-C12-N13 -65°; Si9-C12-N13-H41 179°; C3 on C5 equatorial; Si9 on C8 equatorial; C15 on C14 axial; C16 on C17 equatorial", "delta_e_kcal_per_mol": 0.00}
{"conformer": "2", "shape": "C1-O2-C3-O4 1°; O2-C3-C5-C6 -112°; C7-C8-Si9-C10 -168°; C8-Si9-C12-N13 167°; Si9-C12-N13-H41 175°; C3 on C5 equatorial; Si9 on C8 equatorial; C15 on C14 axial; C16 on C17 equatorial", "delta_e_kcal_per_mol": 0.08}
{"conformer": "3", "shape": "C1-O2-C3-O4 -2°; O2-C3-C5-C6 176°; C7-C8-Si9-C10 174°; C8-Si9-C12-N13 54°; Si9-C12-N13-H41 169°; C3 on C5 equatorial; Si9 on C8 equatorial; C15 on C14 axial; C16 on C17 equatorial", "delta_e_kcal_per_mol": 0.45}
{"conformer": "4", "shape": "C1-O2-C3-O4 1°; O2-C3-C5-C6 -94°; C7-C8-Si9-C10 175°; C8-Si9-C12-N13 -90°; Si9-C12-N13-H41 68°; C3 on C5 equatorial; Si9 on C8 equatorial; C15 on C14 axial; C16 on C17 equatorial", "delta_e_kcal_per_mol": 0.89}
{"conformer": "5", "shape": "C1-O2-C3-O4 -1°; O2-C3-C5-C6 -164°; C7-C8-Si9-C10 76°; C8-Si9-C12-N13 82°; Si9-C12-N13-H41 -48°; C3 on C5 equatorial; Si9 on C8 equatorial; C15 on C14 axial; C16 on C17 equatorial", "delta_e_kcal_per_mol": 1.60}